Enthalpies of isomers (calculated, isolated molecules, 298.15 K)

**C7H10O3 (±0.8 kJ/mol)**

isomer	enthalpy above the lowest of these (kJ/mol)
O=CC[C@@H](C=O)C[C@H]1CO1	0.0
O=CC[C@@H](C=O)C[C@@H]1CO1	2.0

**C14H18O (±3 kJ/mol)**

isomer	enthalpy above the lowest of these (kJ/mol)
COCC1=CCC[C@@H]1c1ccc(C)cc1	54.1
CC(C)(C)/C=C/C(=O)Cc1ccccc1	0.0
Cc1ccc(C[C@@H](CC=O)C2CC2)cc1	61.5
CC(C)(C)/C=C/[C@@H](C=O)c1ccccc1	33.1
CC(C)(C)C(=C=O)CCc1ccccc1	33.1
Cc1ccc([C@@H]2C=CCC[C@H]2CO)cc1	0.7
C=C(CO/C=C\C(C)C)c1ccccc1	103.5
CC(C)CC(=O)/C=C/Cc1ccccc1	7.2

**C13H13N (±1 kJ/mol)**

isomer	enthalpy above the lowest of these (kJ/mol)
CC#C/N=C\C=C/c1ccc(C)cc1	16.4
CC#C/N=C/C=C/c1ccc(C)cc1	0.0
CC#C/N=C/C=C\c1ccc(C)cc1	13.2
CC#C/N=C\C=C\c1ccc(C)cc1	2.8

**C12H11N5O4 (±1.3 kJ/mol)**

isomer	enthalpy above the lowest of these (kJ/mol)
NC(=O)c1ccnc(C(=O)[C@@H](c2nnon2)[C@@H]2CCO2)c1	0.0
NC(=O)c1ccnc(C(=O)[C@@H](c2nnon2)[C@H]2CCO2)c1	3.8